Tautomers, calculated (isolated molecules, 298.15 K, ±0.3 kcal/mol):

{"tautomer_a": "N=c1cc(O)[nH][nH]1", "tautomer_b": "Nc1cc(O)[nH]n1", "delta_h_a_to_b_kcal_per_mol": -17.7, "delta_g_a_to_b_kcal_per_mol": -18.5, "b_at_equilibrium": ">99"}
{"tautomer_a": "NC1=NNC(=O)C1", "tautomer_b": "Nc1cc(O)[nH]n1", "delta_h_a_to_b_kcal_per_mol": 6.2, "delta_g_a_to_b_kcal_per_mol": 6.3, "b_at_equilibrium": "<1"}
{"tautomer_a": "Nc1cc(O)n[nH]1", "tautomer_b": "Nc1cc(O)[nH]n1", "delta_h_a_to_b_kcal_per_mol": 1.5, "delta_g_a_to_b_kcal_per_mol": 1.5, "b_at_equilibrium": 7}
{"tautomer_a": "NC1=NN=C(O)C1", "tautomer_b": "Nc1cc(O)[nH]n1", "delta_h_a_to_b_kcal_per_mol": -7.2, "delta_g_a_to_b_kcal_per_mol": -7.7, "b_at_equilibrium": ">99"}